Calculated conformers (isolated molecules, atoms numbered as in the SMILES, hydrogens last, ±0.1 kcal/mol)

**C=C[C@H](O)OC/C=C\CO**

| conformer | shape | energy above the lowest (kcal/mol) |
| --- | --- | --- |
| 1 | C1-C2-C3-O4 -5°; C2-C3-O4-H15 -179°; C2-C3-O5-C6 58°; C3-O5-C6-C7 93°; O5-C6-C7-C8 -114°; hydrogen bond O10-H···O4 1.98 Å | 0.00 |
| 2 | C1-C2-C3-O4 -13°; C2-C3-O4-H15 144°; C2-C3-O5-C6 -180°; C3-O5-C6-C7 67°; O5-C6-C7-C8 -116°; hydrogen bond O4-H···O10 1.89 Å | 0.02 |
| 3 | C1-C2-C3-O4 -107°; C2-C3-O4-H15 -57°; C2-C3-O5-C6 -177°; C3-O5-C6-C7 60°; O5-C6-C7-C8 -113°; hydrogen bond O10-H···O4 1.93 Å | 0.03 |
| 4 | C1-C2-C3-O4 121°; C2-C3-O4-H15 -51°; C2-C3-O5-C6 -170°; C3-O5-C6-C7 -177°; O5-C6-C7-C8 -67°; hydrogen bond O10-H···O5 1.95 Å | 0.94 |
| 5 | C1-C2-C3-O4 144°; C2-C3-O4-H15 174°; C2-C3-O5-C6 73°; C3-O5-C6-C7 99°; O5-C6-C7-C8 7°; hydrogen bond O4-H···O10 1.87 Å | 1.21 |

**O=C(O)[C@H](CC(F)(F)F)B(O)O**

| conformer | shape | energy above the lowest (kcal/mol) |
| --- | --- | --- |
| 1 | O1-C2-O3-H13 -2°; O1-C2-C4-C5 132°; C2-C4-C5-C6 -66°; C4-C5-C6-F7 -179°; C2-C4-B10-O11 -178°; hydrogen bond O12-H···O1 1.89 Å | 0.00 |
| 2 | O1-C2-O3-H13 1°; O1-C2-C4-C5 58°; C2-C4-C5-C6 -178°; C4-C5-C6-F7 65°; C2-C4-B10-O11 -136°; hydrogen bond O12-H···O1 2.13 Å | 2.01 |
| 3 | O1-C2-O3-H13 0°; O1-C2-C4-C5 -34°; C2-C4-C5-C6 -74°; C4-C5-C6-F7 59°; C2-C4-B10-O11 -176° | 3.13 |
| 4 | O1-C2-O3-H13 0°; O1-C2-C4-C5 -126°; C2-C4-C5-C6 176°; C4-C5-C6-F7 64°; C2-C4-B10-O11 -127° | 3.91 |
| 5 | O1-C2-O3-H13 0°; O1-C2-C4-C5 1°; C2-C4-C5-C6 172°; C4-C5-C6-F7 -61°; C2-C4-B10-O11 66° | 4.83 |

18
O=C(O)[C@H](CC(F)(F)F)B(O)O conformer 1, 0.00 kcal/mol
O -2.0957 1.1939 -0.1953
C -1.0476 0.9913 -0.7644
O -0.9490 1.0530 -2.1006
C 0.2732 0.6947 -0.1011
C 0.9868 -0.5162 -0.7213
C 0.2503 -1.8103 -0.5029
F 0.9150 -2.8401 -1.0332
F 0.0715 -2.0754 0.7976
F -0.9691 -1.7930 -1.0631
B 0.2196 0.6431 1.4952
O 1.4129 0.4087 2.1064
O -0.8941 0.8646 2.2224
H -1.8348 1.2406 -2.4368
H 0.9072 1.5545 -0.3459
H 1.1132 -0.3973 -1.7951
H 1.9660 -0.6267 -0.2612
H 1.3247 0.3975 3.0620
H -1.6498 1.0171 1.6375

18
O=C(O)[C@H](CC(F)(F)F)B(O)O conformer 2, 2.01 kcal/mol
O -1.5363 1.8500 0.4954
C -1.4631 0.6870 0.8239
O -2.3488 0.1164 1.6509
C -0.4055 -0.2551 0.3313
C 0.9547 0.3528 0.7186
C 2.1274 -0.4650 0.2523
F 2.2100 -0.5019 -1.0839
F 3.2748 0.0528 0.7047
F 2.0640 -1.7291 0.6821
B -0.5821 -0.3944 -1.2566
O -0.5067 -1.6332 -1.7953
O -0.8202 0.6874 -2.0382
H -2.9951 0.7982 1.8783
H -0.5274 -1.2236 0.8096
H 1.0659 1.3493 0.2948
H 1.0417 0.4367 1.8015
H -0.6022 -1.6169 -2.7505
H -0.9514 1.4886 -1.5187

18
O=C(O)[C@H](CC(F)(F)F)B(O)O conformer 3, 3.13 kcal/mol
O -0.2544 2.5675 0.1315
C -0.7918 1.4963 0.0827
O -2.0122 1.3450 -0.4950
C -0.2480 0.2207 0.6821
C 1.2835 0.2062 0.5935
C 1.7901 -0.0599 -0.7995
F 1.3567 0.8504 -1.6820
F 3.1248 -0.0478 -0.8369
F 1.3900 -1.2551 -1.2606
B -0.9037 -1.1870 0.2992
O -0.3745 -2.2473 0.9669
O -1.9324 -1.3851 -0.5562
H -2.2719 2.2209 -0.8093
H -0.4750 0.3271 1.7503
H 1.6951 1.1625 0.9084
H 1.6803 -0.5818 1.2288
H -0.7934 -3.0731 0.7150
H -2.2631 -0.5594 -0.9189

18
O=C(O)[C@H](CC(F)(F)F)B(O)O conformer 4, 3.91 kcal/mol
O 0.5145 0.8568 2.7867
C -0.0639 0.3804 1.8508
O -1.2965 -0.1905 1.9833
C 0.4329 0.2958 0.4363
C -0.6071 0.9331 -0.5025
C -0.1455 0.9827 -1.9334
F 0.0276 -0.2455 -2.4414
F -1.0466 1.6042 -2.7023
F 1.0122 1.6353 -2.0686
B 0.7508 -1.2311 0.0684
O 1.9739 -1.5098 -0.4368
O -0.1465 -2.2324 0.2663
H -1.5319 -0.1111 2.9166
H 1.3562 0.8688 0.4000
H -1.5466 0.3840 -0.4898
H -0.8153 1.9602 -0.2043
H 2.0758 -2.4421 -0.6425
H -0.9439 -1.9387 0.7133

**NS(=O)(=O)c1ccccc1COc1ccccc1**

| conformer | shape | energy above the lowest (kcal/mol) |
| --- | --- | --- |
| 1 | H19-N1-S2-O3 108°; N1-S2-C5-C6 -125°; C9-C10-C11-O12 -23°; C10-C11-O12-C13 -74°; C11-O12-C13-C14 -5° | 0.00 |
| 2 | H19-N1-S2-O3 35°; N1-S2-C5-C6 -100°; C9-C10-C11-O12 115°; C10-C11-O12-C13 179°; C11-O12-C13-C14 175° | 0.06 |
| 3 | H19-N1-S2-O3 150°; N1-S2-C5-C6 111°; C9-C10-C11-O12 -12°; C10-C11-O12-C13 179°; C11-O12-C13-C14 -1° | 0.66 |
| 4 | H19-N1-S2-O3 2°; N1-S2-C5-C6 -8°; C9-C10-C11-O12 -22°; C10-C11-O12-C13 -75°; C11-O12-C13-C14 179° | 0.79 |

**N#C[C@](N)(CCCl)Oc1ccccc1**

| conformer | shape | energy above the lowest (kcal/mol) |
| --- | --- | --- |
| 1 | C2-C3-N4-H15 61°; C2-C3-C5-C6 -162°; C3-C5-C6-Cl7 -69°; C2-C3-O8-C9 -71°; C3-O8-C9-C10 -95° | 0.00 |
| 2 | C2-C3-N4-H15 60°; C2-C3-C5-C6 57°; C3-C5-C6-Cl7 178°; C2-C3-O8-C9 -79°; C3-O8-C9-C10 -138° | 0.58 |
| 3 | C2-C3-N4-H15 55°; C2-C3-C5-C6 -77°; C3-C5-C6-Cl7 68°; C2-C3-O8-C9 -62°; C3-O8-C9-C10 -95° | 1.54 |
| 4 | C2-C3-N4-H15 -87°; C2-C3-C5-C6 175°; C3-C5-C6-Cl7 -89°; C2-C3-O8-C9 -69°; C3-O8-C9-C10 -90° | 2.19 |
| 5 | C2-C3-N4-H15 175°; C2-C3-C5-C6 63°; C3-C5-C6-Cl7 -82°; C2-C3-O8-C9 -64°; C3-O8-C9-C10 -93° | 2.22 |

**CCO[C@]1(C(C)C)CCC[C@H]1C(=O)n1ccc(Cl)c1**

| conformer | shape | energy above the lowest (kcal/mol) |
| --- | --- | --- |
| 1 | C1-C2-O3-C4 172°; C2-O3-C4-C5 54°; O3-C4-C5-C6 49°; C10-C11-C12-O13 25°; C11-C12-N14-C15 -4° | 0.00 |
| 2 | C1-C2-O3-C4 171°; C2-O3-C4-C5 58°; O3-C4-C5-C6 177°; C10-C11-C12-O13 25°; C11-C12-N14-C15 179° | 0.12 |
| 3 | C1-C2-O3-C4 180°; C2-O3-C4-C5 73°; O3-C4-C5-C6 -96°; C10-C11-C12-O13 28°; C11-C12-N14-C15 176° | 0.40 |
| 4 | C1-C2-O3-C4 173°; C2-O3-C4-C5 160°; O3-C4-C5-C6 39°; C10-C11-C12-O13 27°; C11-C12-N14-C15 -177° | 1.02 |
| 5 | C1-C2-O3-C4 -161°; C2-O3-C4-C5 -60°; O3-C4-C5-C6 -46°; C10-C11-C12-O13 91°; C11-C12-N14-C15 -180° | 1.61 |

**CCO[C@]1(C(C)C)CCC[C@@H]1C(=O)n1ccc(Cl)c1**

| conformer | shape | energy above the lowest (kcal/mol) |
| --- | --- | --- |
| 1 | C1-C2-O3-C4 174°; C2-O3-C4-C5 147°; O3-C4-C5-C6 52°; C10-C11-C12-O13 -23°; C11-C12-N14-C15 -179° | 0.00 |
| 2 | C1-C2-O3-C4 173°; C2-O3-C4-C5 147°; O3-C4-C5-C6 52°; C10-C11-C12-O13 -24°; C11-C12-N14-C15 1° | 0.12 |
| 3 | C1-C2-O3-C4 170°; C2-O3-C4-C5 63°; O3-C4-C5-C6 177°; C10-C11-C12-O13 -28°; C11-C12-N14-C15 -177° | 0.39 |
| 4 | C1-C2-O3-C4 163°; C2-O3-C4-C5 73°; O3-C4-C5-C6 -88°; C10-C11-C12-O13 -27°; C11-C12-N14-C15 7° | 1.32 |
| 5 | C1-C2-O3-C4 162°; C2-O3-C4-C5 160°; O3-C4-C5-C6 -57°; C10-C11-C12-O13 -28°; C11-C12-N14-C15 172° | 1.60 |